Calculated bond dissociation enthalpies (gas phase, 298.15 K, from a machine-learned potential, ±0.6 kcal/mol)

CS(=O)CC(=O)OC(=O)COc1ccccc1:

bond: radicals formed, bond dissociation enthalpy (kcal/mol)
C-S: C[S]=O + [CH2]C(=O)OC(=O)COc1ccccc1, 48.3
C-S: [CH3] + O=[S]CC(=O)OC(=O)COc1ccccc1, 55.9
C-O: [CH2]C(=O)OC(=O)CS(C)=O + [O]c1ccccc1, 59.8
C-C: CS(=O)CC(=O)O[C]=O + [CH2]Oc1ccccc1, 87.5
C-H: CS(=O)CC(=O)OC(=O)[CH]Oc1ccccc1 + [H], 88.2
C-C: [CH2]S(C)=O + O=[C]OC(=O)COc1ccccc1, 90.2
C-O: CS(=O)CC([O])=O + O=[C]COc1ccccc1, 92.6
C-O: CS(=O)C[C]=O + [O]C(=O)COc1ccccc1, 92.8
C-H: CS(=O)[CH]C(=O)OC(=O)COc1ccccc1 + [H], 94.7
C-H: [CH2]S(=O)CC(=O)OC(=O)COc1ccccc1 + [H], 102.5
C-O: CS(=O)CC(=O)OC(=O)C[O] + [c]1ccccc1, 102.8
C-H: CS(=O)CC(=O)OC(=O)COc1c[c]ccc1 + [H], 112.6
C-H: CS(=O)CC(=O)OC(=O)COc1[c]cccc1 + [H], 113.3
C-H: CS(=O)CC(=O)OC(=O)COc1cc[c]cc1 + [H], 113.6

CCc1nc(CO)c[nH]1:

C-C: [CH3] + [CH2]c1nc(CO)c[nH]1, 77.7
C-H: CCc1nc([CH]O)c[nH]1 + [H], 83.1
C-O: [CH2]c1c[nH]c(CC)n1 + [OH], 83.2
C-H: C[CH]c1nc(CO)c[nH]1 + [H], 86.7
N-H: CCC1=NC(CO)=C[N]1 + [H], 91.2
C-H: [CH2]Cc1nc(CO)c[nH]1 + [H], 101.2
O-H: CCc1nc(C[O])c[nH]1 + [H], 105.6
C-C: CCc1n[c]c[nH]1 + [CH2]O, 106.2
C-C: [CH2]C + OCc1c[nH][c]n1, 108.8
C-H: CCc1nc(CO)[c][nH]1 + [H], 120.5

C[Si](C)(C)C1(S(N)(=O)=O)CCOC1:

C-S: C[Si](C)(C)[C]1CCOC1 + N[S](=O)=O, 71.0
N-S: C[Si](C)(C)C1([S](=O)=O)CCOC1 + [NH2], 76.0
C-Si: C[Si](C)C + NS(=O)(=O)[C]1CCOC1, 90.1
C-H: C[Si](C)(C)C1(S(N)(=O)=O)[CH]OCC1 + [H], 91.8
C-Si: [CH3] + C[Si](C)C1(S(N)(=O)=O)CCOC1, 92.3
C-H: C[Si](C)(C)C1(S(N)(=O)=O)C[CH]OC1 + [H], 94.5
C-H: C[Si](C)(C)C1(S(N)(=O)=O)[CH]COC1 + [H], 96.3
C-H: [CH2][Si](C)(C)C1(S(N)(=O)=O)CCOC1 + [H], 101.1
N-H: C[Si](C)(C)C1(S([NH])(=O)=O)CCOC1 + [H], 106.4

CC(=O)Oc1cc(C(C)(C)C)[nH]n1:

C-O: C[C]=O + CC(C)(C)c1cc([O])n[nH]1, 73.6
C-C: C[C](C)c1cc(OC(C)=O)n[nH]1 + [CH3], 75.8
C-C: [CH3] + CC(C)(C)c1cc(O[C]=O)n[nH]1, 93.7
C-H: [CH2]C(=O)Oc1cc(C(C)(C)C)[nH]n1 + [H], 98.2
N-H: CC(=O)OC1=N[N]C(C(C)(C)C)=C1 + [H], 99.7
C-H: [CH2]C(C)(C)c1cc(OC(C)=O)n[nH]1 + [H], 102.0
C-O: CC([O])=O + CC(C)(C)c1c[c]n[nH]1, 104.0
C-C: CC(=O)Oc1c[c][nH]n1 + C[C](C)C, 107.7
C-H: CC(=O)Oc1[c]c(C(C)(C)C)[nH]n1 + [H], 120.7

C=Cc1nnc[nH]1:

N-H: C=CC1=NN=C[N]1 + [H], 95.5
C-H: C=[C]c1nnc[nH]1 + [H], 107.9
C-H: [CH]=Cc1nnc[nH]1 + [H], 110.8
C-H: C=Cc1nn[c][nH]1 + [H], 118.5
C-C: [CH]=C + [c]1nnc[nH]1, 124.2

O=P(O)(O)Oc1cccc(CCl)c1:

C-Cl: [CH2]c1cccc(OP(=O)(O)O)c1 + [Cl], 71.4
C-H: O=P(O)(O)Oc1cccc([CH]Cl)c1 + [H], 86.3
O-P: O=[P](O)O + [O]c1cccc(CCl)c1, 91.6
C-C: O=P(O)(O)Oc1c[c]ccc1 + [CH2]Cl, 100.8
C-O: [O]P(=O)(O)O + ClCc1c[c]ccc1, 106.6
C-H: O=P(O)(O)Oc1c[c]cc(CCl)c1 + [H], 113.2
C-H: O=P(O)(O)Oc1cc[c]c(CCl)c1 + [H], 114.0
C-H: O=P(O)(O)Oc1[c]c(CCl)ccc1 + [H], 115.0
C-H: O=P(O)(O)Oc1[c]ccc(CCl)c1 + [H], 115.4
O-H: [O]P(=O)(O)Oc1cccc(CCl)c1 + [H], 115.5
O-P: O=[P](O)Oc1cccc(CCl)c1 + [OH], 123.3